Conformers (calculated, isolated molecules, atoms numbered as in the SMILES, hydrogens last, ±0.1 kcal/mol)

CC(=O)/N=C/P(C)C

{"conformer": "1", "shape": "C1-C2-N4-C5 -138°; N4-C5-P6-C7 28°", "relative_energy_kcal_per_mol": 0.00}
{"conformer": "2", "shape": "C1-C2-N4-C5 143°; N4-C5-P6-C7 130°", "relative_energy_kcal_per_mol": 0.19}

FCNCCc1ccccc1

{"conformer": "1", "shape": "F1-C2-N3-C4 -66°; C2-N3-C4-C5 78°; N3-C4-C5-C6 58°; C4-C5-C6-C7 -99°", "relative_energy_kcal_per_mol": 0.00}
{"conformer": "2", "shape": "F1-C2-N3-C4 -62°; C2-N3-C4-C5 -176°; N3-C4-C5-C6 178°; C4-C5-C6-C7 -94°", "relative_energy_kcal_per_mol": 1.05}
{"conformer": "3", "shape": "F1-C2-N3-C4 -66°; C2-N3-C4-C5 80°; N3-C4-C5-C6 180°; C4-C5-C6-C7 -89°", "relative_energy_kcal_per_mol": 1.32}
{"conformer": "4", "shape": "F1-C2-N3-C4 -61°; C2-N3-C4-C5 -164°; N3-C4-C5-C6 68°; C4-C5-C6-C7 87°", "relative_energy_kcal_per_mol": 1.63}
{"conformer": "5", "shape": "F1-C2-N3-C4 -63°; C2-N3-C4-C5 -82°; N3-C4-C5-C6 -67°; C4-C5-C6-C7 98°", "relative_energy_kcal_per_mol": 2.24}

CC(C)(C)c1cocc1CO

{"conformer": "1", "shape": "C1-C2-C5-C6 -18°; C8-C9-C10-O11 -120°; C9-C10-O11-H25 55°", "relative_energy_kcal_per_mol": 0.00}
{"conformer": "2", "shape": "C1-C2-C5-C6 112°; C8-C9-C10-O11 -16°; C9-C10-O11-H25 -60°", "relative_energy_kcal_per_mol": 0.71}
{"conformer": "3", "shape": "C1-C2-C5-C6 -9°; C8-C9-C10-O11 88°; C9-C10-O11-H25 42°", "relative_energy_kcal_per_mol": 0.89}
{"conformer": "4", "shape": "C1-C2-C5-C6 139°; C8-C9-C10-O11 121°; C9-C10-O11-H25 179°", "relative_energy_kcal_per_mol": 1.13}